# Bonds broken and formed, calculated (isolated molecules, 298.15 K, bond dissociation enthalpies in kcal/mol, machine-learned potential, ±0.5 kcal/mol)

CC(C)(C)c1cc([N+](=O)[O-])no1 + hydrogen, [H][H] -> O=[NH+][O-] + CC(C)(C)c1ccno1: ΔH -13.4 kcal/mol
  broken: N-C in CC(C)(C)c1cc([N+](=O)[O-])no1 69.4, H-H in hydrogen, [H][H] 104.1
  formed: N-H in O=[NH+][O-] 70.4, C-H in CC(C)(C)c1ccno1 116.5